**Conformers (computed, isolated molecules, atoms numbered as in the SMILES, hydrogens last, machine-learned potential, ±0.4 kJ/mol)**

CN(C)[C@H]1C(=O)NC(=O)[C@H]1[Si](C)(C)C:

| conformer | shape | relative energy (kJ/mol) |
| --- | --- | --- |
| 1 | C1-N2-C4-C5 -42°; C8-C10-Si11-C12 -66° | 0.0 |
| 2 | C1-N2-C4-C5 169°; C8-C10-Si11-C12 66° | 3.4 |
| 3 | C1-N2-C4-C5 84°; C8-C10-Si11-C12 37° | 8.5 |

CN(C)[C@H]1C(=O)NC(=O)[C@@H]1[Si](C)(C)C:

| conformer | shape | relative energy (kJ/mol) |
| --- | --- | --- |
| 1 | C1-N2-C4-C5 -50°; C8-C10-Si11-C12 -174° | 0.0 |
| 2 | C1-N2-C4-C5 -61°; C8-C10-Si11-C12 -56° | 7.2 |
| 3 | C1-N2-C4-C5 57°; C8-C10-Si11-C12 -175° | 7.9 |

C[Si](C)(C)C[C@](O)(C#N)[C@H]1CO1:

| conformer | shape | relative energy (kJ/mol) |
| --- | --- | --- |
| 1 | C1-Si2-C5-C6 -80°; Si2-C5-C6-O7 46°; C5-C6-O7-H24 172°; C5-C6-C10-C11 109° | 0.0 |
| 2 | C1-Si2-C5-C6 165°; Si2-C5-C6-O7 45°; C5-C6-O7-H24 80°; C5-C6-C10-C11 -154°; hydrogen bond O7-H···O12 2.14 Å | 1.3 |
| 3 | C1-Si2-C5-C6 69°; Si2-C5-C6-O7 -177°; C5-C6-O7-H24 174°; C5-C6-C10-C11 113° | 2.0 |
| 4 | C1-Si2-C5-C6 46°; Si2-C5-C6-O7 -66°; C5-C6-O7-H24 79°; C5-C6-C10-C11 -158°; hydrogen bond O7-H···O12 2.19 Å | 2.5 |

C=C(CCO)n1ccnc1:

| conformer | shape | relative energy (kJ/mol) |
| --- | --- | --- |
| 1 | C1-C2-C3-C4 -107°; C2-C3-C4-O5 65°; C3-C4-O5-H17 -58°; C1-C2-N6-C7 -145° | 0.0 |
| 2 | C1-C2-C3-C4 -112°; C2-C3-C4-O5 -177°; C3-C4-O5-H17 179°; C1-C2-N6-C7 24° | 3.6 |
| 3 | C1-C2-C3-C4 16°; C2-C3-C4-O5 66°; C3-C4-O5-H17 -55°; C1-C2-N6-C7 -18° | 5.0 |
| 4 | C1-C2-C3-C4 93°; C2-C3-C4-O5 70°; C3-C4-O5-H17 -73°; C1-C2-N6-C7 1° | 7.2 |
| 5 | C1-C2-C3-C4 0°; C2-C3-C4-O5 180°; C3-C4-O5-H17 -180°; C1-C2-N6-C7 1° | 7.5 |

CN(C)COC(=N)CC(=O)O:

| conformer | shape | relative energy (kJ/mol) |
| --- | --- | --- |
| 1 | C1-N2-C4-O5 65°; N2-C4-O5-C6 -180°; C4-O5-C6-N7 0°; O5-C6-C8-C9 179°; C6-C8-C9-O10 1°; hydrogen bond N7-H···O10 2.07 Å | 0.0 |
| 2 | C1-N2-C4-O5 66°; N2-C4-O5-C6 -173°; C4-O5-C6-N7 -5°; O5-C6-C8-C9 -71°; C6-C8-C9-O10 -13° | 4.1 |
| 3 | C1-N2-C4-O5 64°; N2-C4-O5-C6 -175°; C4-O5-C6-N7 -4°; O5-C6-C8-C9 -52°; C6-C8-C9-O10 123° | 4.3 |
| 4 | C1-N2-C4-O5 -64°; N2-C4-O5-C6 -70°; C4-O5-C6-N7 13°; O5-C6-C8-C9 180°; C6-C8-C9-O10 -178°; hydrogen bond N7-H···N2 2.26 Å; hydrogen bond O11-H···N7 1.72 Å | 4.8 |
| 5 | C1-N2-C4-O5 64°; N2-C4-O5-C6 -177°; C4-O5-C6-N7 -3°; O5-C6-C8-C9 -91°; C6-C8-C9-O10 100° | 7.2 |

N[C@H]1CCCCC[C@H]1C(=O)NC1CCCCCC1:

| conformer | shape | relative energy (kJ/mol) |
| --- | --- | --- |
| 1 | H19-N1-C2-C3 174°; C7-C8-C9-O10 82°; C8-C9-N11-C12 174°; C9-N11-C12-C13 158° | 0.0 |
| 2 | H19-N1-C2-C3 -64°; C7-C8-C9-O10 58°; C8-C9-N11-C12 -177°; C9-N11-C12-C13 154° | 3.7 |
| 3 | H19-N1-C2-C3 180°; C7-C8-C9-O10 -56°; C8-C9-N11-C12 179°; C9-N11-C12-C13 79°; hydrogen bond N11-H···N1 2.00 Å | 4.3 |
| 4 | H19-N1-C2-C3 -65°; C7-C8-C9-O10 63°; C8-C9-N11-C12 -180°; C9-N11-C12-C13 -80° | 7.5 |
| 5 | H19-N1-C2-C3 74°; C7-C8-C9-O10 33°; C8-C9-N11-C12 -170°; C9-N11-C12-C13 -160° | 7.7 |